**Calculated proton affinities (isolated molecules, 298.15 K, from a machine-learned potential, ±0.6 kcal/mol)**

**Cc1sc(OC(NN)(NN)n2cc(Br)nn2)cc1CC#N**

ion formed	atom	proton affinity (kcal/mol)
Cc1sc(OC(NN)(NN)n2cc(Br)[nH+]n2)cc1CC#N	N	226.6
Cc1sc(OC(NN)(N[NH3+])n2cc(Br)nn2)cc1CC#N	N	215.8
Cc1sc(OC(NN)([NH2+]N)n2cc(Br)nn2)cc1CC#N	N	215.8
Cc1sc(OC(NN)(NN)n2cc(Br)n[nH+]2)cc1CC#N	N	215.2

**O=C(Cc1ccco1)C(O)OC(F)(F)F**

ion formed	atom	proton affinity (kcal/mol)
OC(OC(F)(F)F)C(=[OH+])Cc1ccco1	O	190.7
O=C(Cc1ccco1)C(O)[OH+]C(F)(F)F	O	176.7

**CC(C#N)c1ccc(F)cc1**

ion formed	atom	proton affinity (kcal/mol)
CC(C#[NH+])c1ccc(F)cc1	N	191.7

**c1cnc2ncc(CNc3cccc4ccccc34)cc2c1**

ion formed	atom	proton affinity (kcal/mol)
c1cnc2[nH+]cc(CNc3cccc4ccccc34)cc2c1	N	235.1
c1c[nH+]c2ncc(CNc3cccc4ccccc34)cc2c1	N	233.6
c1cnc2ncc(C[NH2+]c3cccc4ccccc34)cc2c1	N	220.3

**CC(C)c1nnc(S)s1**

ion formed	atom	proton affinity (kcal/mol)
CC(C)c1[nH+]nc(S)s1	N	218.5
CC(C)c1n[nH+]c(S)s1	N	217.5
CC(C)c1nnc([SH2+])s1	S	176.5

**SC1CCC(S)CC1**

ion formed	atom	proton affinity (kcal/mol)
SC1CCC([SH2+])CC1	S	191.9

**O=C(O)C1COC(O)C1**

ion formed	atom	proton affinity (kcal/mol)
O=C(O)C1COC([OH2+])C1	O	207.5
OC(=[OH+])C1COC(O)C1	O	207.4
O=C(O)C1C[OH+]C(O)C1	O	200.6

**CSCc1nnnc2ccccc12**

ion formed	atom	proton affinity (kcal/mol)
CSCc1n[nH+]nc2ccccc12	N	223.3
CSCc1[nH+]nnc2ccccc12	N	221.7
CSCc1nn[nH+]c2ccccc12	N	218.2
C[SH+]Cc1nnnc2ccccc12	S	202.1

**BrC(CCCc1ccccc1)C1CO1**

ion formed	atom	proton affinity (kcal/mol)
BrC(CCCc1ccccc1)C1C[OH+]1	O	198.8